Conformers, computed (isolated molecules, atoms numbered as in the SMILES, hydrogens last, from a machine-learned potential, ±0.1 kcal/mol):

C=CCc1ccc(C(N)=O)o1

conformer: shape | ΔE (kcal/mol)
1: C1-C2-C3-C4 121°; C2-C3-C4-C5 118°; C6-C7-C8-N9 -180°; C7-C8-N9-H19 176° | 0.00
2: C1-C2-C3-C4 116°; C2-C3-C4-C5 -17°; C6-C7-C8-N9 -180°; C7-C8-N9-H19 -2° | 0.02
3: C1-C2-C3-C4 5°; C2-C3-C4-C5 -104°; C6-C7-C8-N9 -179°; C7-C8-N9-H19 -4° | 0.02
4: C1-C2-C3-C4 123°; C2-C3-C4-C5 -111°; C6-C7-C8-N9 179°; C7-C8-N9-H19 175° | 0.43

NC(=O)COC(=S)CF

1: H10-N1-C2-O3 0°; N1-C2-C4-O5 1°; C2-C4-O5-C6 -180°; C4-O5-C6-S7 0°; O5-C6-C8-F9 -3° | 0.00
2: H10-N1-C2-O3 176°; N1-C2-C4-O5 -10°; C2-C4-O5-C6 -85°; C4-O5-C6-S7 -9°; O5-C6-C8-F9 -50° | 1.02
3: H10-N1-C2-O3 159°; N1-C2-C4-O5 160°; C2-C4-O5-C6 -71°; C4-O5-C6-S7 -6°; O5-C6-C8-F9 172° | 2.29
4: H10-N1-C2-O3 -162°; N1-C2-C4-O5 45°; C2-C4-O5-C6 -96°; C4-O5-C6-S7 4°; O5-C6-C8-F9 -176° | 2.45

CC(=O)NCC(=O)CCO

1: C1-C2-N4-C5 175°; C2-N4-C5-C6 -172°; N4-C5-C6-O7 2°; C5-C6-C8-C9 -174°; C6-C8-C9-O10 -65°; hydrogen bond O10-H···O7 2.19 Å | 0.00
2: C1-C2-N4-C5 171°; C2-N4-C5-C6 -63°; N4-C5-C6-O7 -29°; C5-C6-C8-C9 -68°; C6-C8-C9-O10 -58°; hydrogen bond O10-H···O3 1.93 Å | 0.05
3: C1-C2-N4-C5 171°; C2-N4-C5-C6 -68°; N4-C5-C6-O7 -24°; C5-C6-C8-C9 174°; C6-C8-C9-O10 -62°; hydrogen bond O10-H···O7 2.23 Å | 0.86
4: C1-C2-N4-C5 179°; C2-N4-C5-C6 178°; N4-C5-C6-O7 0°; C5-C6-C8-C9 -112°; C6-C8-C9-O10 63° | 1.51
5: C1-C2-N4-C5 -176°; C2-N4-C5-C6 -93°; N4-C5-C6-O7 -150°; C5-C6-C8-C9 172°; C6-C8-C9-O10 65°; hydrogen bond O10-H···O7 2.18 Å | 1.60

CP(C)CC(=S)CF

1: C1-P2-C4-C5 36°; P2-C4-C5-S6 89°; C4-C5-C7-F8 -4° | 0.00
2: C1-P2-C4-C5 -178°; P2-C4-C5-S6 -101°; C4-C5-C7-F8 27° | 0.55
3: C1-P2-C4-C5 -80°; P2-C4-C5-S6 -90°; C4-C5-C7-F8 21° | 2.12

C=CCC=C

1: C1-C2-C3-C4 -116°; C2-C3-C4-C5 -117° | 0.00
2: C1-C2-C3-C4 -117°; C2-C3-C4-C5 9° | 0.18
3: C1-C2-C3-C4 119°; C2-C3-C4-C5 -119° | 0.49

O[C@H](C1CCCCC1)[C@H]1CCC[C@H](CN[C@H]2CCSC2)CC1

1: H23-O1-C2-C3 -168°; O1-C2-C3-C4 59°; O1-C2-C9-C10 -60°; C12-C13-C14-N15 170°; C13-C14-N15-C16 -174°; C2 on C3 equatorial | 0.00
2: H23-O1-C2-C3 66°; O1-C2-C3-C4 58°; O1-C2-C9-C10 177°; C12-C13-C14-N15 72°; C13-C14-N15-C16 -167°; C2 on C3 equatorial | 0.74
3: H23-O1-C2-C3 -59°; O1-C2-C3-C4 -177°; O1-C2-C9-C10 -58°; C12-C13-C14-N15 174°; C13-C14-N15-C16 177°; C2 on C3 equatorial | 2.35
4: H23-O1-C2-C3 -165°; O1-C2-C3-C4 -35°; O1-C2-C9-C10 -61°; C12-C13-C14-N15 169°; C13-C14-N15-C16 -176°; C2 on C3 equatorial | 2.58
5: H23-O1-C2-C3 -175°; O1-C2-C3-C4 -69°; O1-C2-C9-C10 -89°; C12-C13-C14-N15 -180°; C13-C14-N15-C16 -55°; C2 on C3 equatorial | 2.66